# Isomers of C7H14BNO3, computed (isolated molecules, 298.15 K, machine-learned potential, ±0.9 kJ/mol)

| isomer | enthalpy above the lowest of these (kJ/mol) |
| --- | --- |
| C=C[C@H](N/C=C\CCO)B(O)O | 3.1 |
| C=C[C@H](N/C=C/CCO)B(O)O | 0.0 |